Tautomeric equilibria, calculated (isolated molecules, 298.15 K, from a machine-learned potential, ±0.7 kcal/mol)

{"tautomer_a": "CC(=O)Nc1nc2ccc(CO)cc2[nH]1", "tautomer_b": "CC(O)=Nc1nc2ccc(CO)cc2[nH]1", "delta_h_a_to_b_kcal_per_mol": 4.3, "delta_g_a_to_b_kcal_per_mol": 5.1, "b_at_equilibrium": "<1"}
{"tautomer_a": "CC(=O)Nc1nc2ccc(CO)cc2[nH]1", "tautomer_b": "CC(=O)Nc1nc2cc(CO)ccc2[nH]1", "delta_h_a_to_b_kcal_per_mol": -0.1, "delta_g_a_to_b_kcal_per_mol": 0.0, "b_at_equilibrium": 50}
{"tautomer_a": "CC(=O)Nc1nc2ccc(CO)cc2[nH]1", "tautomer_b": "CC(O)=Nc1nc2cc(CO)ccc2[nH]1", "delta_h_a_to_b_kcal_per_mol": 4.1, "delta_g_a_to_b_kcal_per_mol": 4.9, "b_at_equilibrium": "<1"}
{"tautomer_a": "CC(=O)Nc1nc2ccc(CO)cc2[nH]1", "tautomer_b": "CC(=O)N=c1[nH]c2ccc(CO)cc2[nH]1", "delta_h_a_to_b_kcal_per_mol": 3.7, "delta_g_a_to_b_kcal_per_mol": 3.9, "b_at_equilibrium": "<1"}
{"tautomer_a": "CCN1CCC([N+](=O)[O-])C1", "tautomer_b": "CCN1CCC(=[N+]([O-])O)C1", "delta_h_a_to_b_kcal_per_mol": 10.4, "delta_g_a_to_b_kcal_per_mol": 10.3, "b_at_equilibrium": "<1"}
{"tautomer_a": "C#CC1CC(F)CCC1=O", "tautomer_b": "C#CC1=C(O)CCC(F)C1", "delta_h_a_to_b_kcal_per_mol": 0.5, "delta_g_a_to_b_kcal_per_mol": 0.6, "b_at_equilibrium": 25}
{"tautomer_a": "C#CC1CC(F)CCC1=O", "tautomer_b": "C#CC1CC(F)CC=C1O", "delta_h_a_to_b_kcal_per_mol": 8.5, "delta_g_a_to_b_kcal_per_mol": 8.7, "b_at_equilibrium": "<1"}